## Tautomeric equilibria, calculated (gas phase, 298.15 K, ±1.9 kJ/mol)

tautomer A	tautomer B	ΔH (A to B) (kJ/mol)	ΔG (A to B) (kJ/mol)
O=C(O)C1CC1F	OC(O)=C1CC1F	157.2	153.4
O=C(O)CC1CC1 (carboxymethylcyclopropane)	OC(O)=CC1CC1	99.3	100.1
O=C(O)CC1CC1C(=O)O	OC(O)=CC1CC1=C(O)O	249.4	246.5
O=C(O)CC1CC1C(=O)O	O=C(O)CC1CC1=C(O)O	136.4	136.2
O=C(O)CC1CC1C(=O)O	O=C(O)C1CC1C=C(O)O	99.1	97.3
O=C(O)CC1CC1CCO	OCCC1CC1C=C(O)O	96.6	97.0